Tautomeric equilibria, calculated (isolated molecules, 298.15 K, ±0.7 kcal/mol)

tautomer A,tautomer B,ΔH (A to B) (kcal/mol),ΔG (A to B) (kcal/mol)
CSc1cccc(C(=O)OC=C(O)O)c1,CSc1cccc(C(=O)OCC(=O)O)c1,-24.5,-24.7